## Conformers, computed (gas phase, atoms numbered as in the SMILES, hydrogens last, machine-learned potential, ±0.1 kcal/mol)

### CC(=O)C/C=C/C1CCC1

conformer: shape | energy above the lowest (kcal/mol)
1: C1-C2-C4-C5 -83°; C2-C4-C5-C6 115°; C5-C6-C7-C8 -127° | 0.00
2: C1-C2-C4-C5 -167°; C2-C4-C5-C6 129°; C5-C6-C7-C8 116° | 0.47
3: C1-C2-C4-C5 168°; C2-C4-C5-C6 -127°; C5-C6-C7-C8 132° | 1.30
4: C1-C2-C4-C5 84°; C2-C4-C5-C6 -114°; C5-C6-C7-C8 50° | 1.98
5: C1-C2-C4-C5 167°; C2-C4-C5-C6 -126°; C5-C6-C7-C8 54° | 2.10

### CC(=O)C/C=C\[C@@H]1CO1

1: C1-C2-C4-C5 163°; C2-C4-C5-C6 -73°; C5-C6-C7-C8 78° | 0.00
2: C1-C2-C4-C5 76°; C2-C4-C5-C6 78°; C5-C6-C7-C8 -148° | 0.57
3: C1-C2-C4-C5 100°; C2-C4-C5-C6 -115°; C5-C6-C7-C8 102° | 1.27
4: C1-C2-C4-C5 -173°; C2-C4-C5-C6 134°; C5-C6-C7-C8 87° | 1.54
5: C1-C2-C4-C5 81°; C2-C4-C5-C6 -112°; C5-C6-C7-C8 -84° | 2.68

### CC(=O)C/C=C/CC(C)=O

1: C1-C2-C4-C5 -81°; C2-C4-C5-C6 109°; C5-C6-C7-C8 118°; C6-C7-C8-C9 -179° | 0.00
2: C1-C2-C4-C5 -169°; C2-C4-C5-C6 128°; C5-C6-C7-C8 -129°; C6-C7-C8-C9 169° | 0.41
3: C1-C2-C4-C5 -165°; C2-C4-C5-C6 131°; C5-C6-C7-C8 131°; C6-C7-C8-C9 -163° | 0.47
4: C1-C2-C4-C5 -166°; C2-C4-C5-C6 126°; C5-C6-C7-C8 -115°; C6-C7-C8-C9 90° | 0.58
5: C1-C2-C4-C5 89°; C2-C4-C5-C6 -114°; C5-C6-C7-C8 114°; C6-C7-C8-C9 -89° | 0.69

### CC(=O)C/C=C\CC(C)=O

1: C1-C2-C4-C5 -61°; C2-C4-C5-C6 -64°; C5-C6-C7-C8 93°; C6-C7-C8-C9 -170° | 0.00
2: C1-C2-C4-C5 -75°; C2-C4-C5-C6 -73°; C5-C6-C7-C8 -139°; C6-C7-C8-C9 178° | 1.65
3: C1-C2-C4-C5 85°; C2-C4-C5-C6 -118°; C5-C6-C7-C8 101°; C6-C7-C8-C9 163° | 1.65